Relaxed molecules: computed positions (Å); atoms in the order of the SMILES, hydrogens last

17
C4H8O3S2
C 1.230 2.196 -0.446
S 1.294 1.053 0.930
O 2.096 -0.116 0.453
C -0.444 0.517 0.912
C -0.732 -0.263 -0.352
O -1.074 0.287 -1.374
C -0.568 -1.772 -0.283
O 0.374 -2.200 0.647
S -2.158 -2.420 0.337
H 0.857 1.689 -1.332
H 0.591 3.035 -0.178
H 2.253 2.533 -0.591
H -1.066 1.409 0.960
H -0.572 -0.099 1.800
H -0.388 -2.145 -1.291
H 1.167 -1.640 0.552
H -2.862 -2.063 -0.744

SMILES: C[S@](=O)CC(=O)[C@@H](O)S


25
C9H16
C -1.995 -1.216 2.663
C -1.195 -0.308 2.084
C -0.821 0.964 2.786
C -0.672 -0.553 0.740
C 0.131 0.283 0.068
C 0.691 0.078 -1.315
C 2.220 0.101 -1.225
C 0.240 -1.236 -1.941
C 0.229 1.244 -2.196
H -2.397 -1.062 3.655
H -2.260 -2.131 2.151
H -1.289 1.014 3.767
H -1.135 1.834 2.209
H 0.260 1.033 2.916
H -0.979 -1.486 0.283
H 0.429 1.215 0.539
H 2.569 1.032 -0.780
H 2.583 -0.725 -0.613
H 2.660 0.013 -2.220
H 0.673 -1.338 -2.936
H -0.845 -1.274 -2.040
H 0.560 -2.090 -1.344
H -0.858 1.255 -2.284
H 0.655 1.157 -3.196
H 0.546 2.198 -1.774

SMILES: C=C(C)/C=C/C(C)(C)C


18
C6H9FOSi
F -0.750 2.436 -2.743
C -0.921 1.422 -1.804
C -0.022 0.256 -2.133
Si -0.201 -1.184 -0.949
C 0.211 -0.691 0.790
C 1.170 -1.099 1.670
C 0.987 -0.349 2.873
C -0.070 0.465 2.643
O -0.560 0.280 1.393
H -0.692 1.845 -0.827
H -1.974 1.139 -1.829
H 1.018 0.585 -2.130
H -0.250 -0.102 -3.141
H 0.738 -2.260 -1.311
H -1.589 -1.691 -1.003
H 1.917 -1.849 1.478
H 1.562 -0.408 3.781
H -0.575 1.202 3.242

SMILES: FCC[SiH2]c1ccco1


14
C3H7NO3
N 1.531 -2.155 -0.831
C 1.385 -0.868 -0.272
O -0.029 -0.475 -0.241
C -0.271 0.710 0.310
O 0.573 1.439 0.775
C -1.736 1.070 0.295
O -1.945 2.309 0.911
H 1.062 -2.862 -0.286
H 1.201 -2.198 -1.782
H 1.752 -0.842 0.749
H 1.912 -0.126 -0.865
H -2.291 0.282 0.809
H -2.072 1.088 -0.744
H -1.071 2.626 1.173

SMILES: NCOC(=O)CO


23
C11H8N2O2
O -2.044 -1.032 1.199
N -1.999 0.184 1.274
O -2.391 0.854 2.220
C -1.472 0.912 0.118
C -2.234 1.967 -0.353
C -1.825 2.588 -1.521
C -0.680 2.110 -2.146
N 0.077 1.128 -1.659
C -0.288 0.525 -0.519
C 0.641 -0.494 0.013
C 1.274 -1.365 -0.872
C 2.169 -2.314 -0.395
C 2.452 -2.385 0.965
C 1.840 -1.504 1.848
C 0.935 -0.562 1.375
H -3.125 2.263 0.180
H -2.384 3.407 -1.946
H -0.344 2.542 -3.079
H 1.057 -1.291 -1.927
H 2.646 -2.994 -1.085
H 3.153 -3.121 1.334
H 2.068 -1.546 2.903
H 0.474 0.129 2.069

SMILES: O=[N+]([O-])c1cccnc1-c1ccccc1


29
C11H14N2O2
C 4.581 -0.516 0.318
O 3.766 -0.044 -0.737
C 2.425 -0.191 -0.591
C 1.811 -0.765 0.516
C 0.419 -0.860 0.559
C -0.369 -0.402 -0.489
C -1.886 -0.458 -0.446
N -2.317 -1.432 0.528
O -2.405 -0.711 -1.754
C -2.491 0.900 -0.085
C -2.014 1.412 1.271
C -2.657 2.678 1.620
N -3.176 3.677 1.881
C 0.266 0.179 -1.593
C 1.643 0.283 -1.648
H 4.458 -1.591 0.461
H 4.357 0.002 1.252
H 5.604 -0.305 0.024
H 2.390 -1.136 1.347
H -0.051 -1.291 1.432
H -1.905 -2.337 0.337
H -3.322 -1.534 0.469
H -1.951 -1.481 -2.108
H -3.577 0.796 -0.088
H -2.230 1.608 -0.870
H -0.935 1.565 1.263
H -2.235 0.680 2.047
H -0.331 0.547 -2.416
H 2.138 0.729 -2.499

SMILES: COc1ccc([C@](N)(O)CCC#N)cc1